Computed bonds broken and formed (gas phase, 298.15 K, bond dissociation enthalpies in kJ/mol, ±1.9 kJ/mol)

CSC1COOO1 + [H][H] → SC1COOO1 + C
Broken: S-C in CSC1COOO1 314, H-H in [H][H] 435
Formed: S-H in SC1COOO1 369, C-H in C 438
ΔH = 749 - 807 = -58 kJ/mol

NCC1COOO1 + Cl → ClCC1COOO1 + N
Broken: C-N in NCC1COOO1 363, Cl-H in Cl 431
Formed: C-Cl in ClCC1COOO1 355, N-H in N 449
ΔH = 794 - 804 = -10 kJ/mol